Computed forces (±9 meV/Å), one bond to hydrogen stretched or pressed. Atoms in the order of the SMILES, hydrogens last

molecule                   bond     relaxed length (Å)  length (Å)  force on H, away from its neighbour (meV/Å)  energy above the relaxed shape (meV)
C=C(C)[C@@H](CCO)c1ccccc1  C5–H20   1.093               1.420       -4383                                        974
O=C(/C=C\c1ccc(F)cc1)CF    C12–H21  1.089               1.415       -4479                                        990
C#CCSSCC(=O)O              C1–H10   1.062               1.380       -5515                                        1171
COCCSCc1ccncc1             C12–H25  1.080               1.189       -2776                                        166
N#CC/C=C/OCC1CC1           C9–H18   1.080               0.993       3910                                         156
CC(=O)OCC(=O)OC(=O)CC=O    C1–H14   1.088               0.958       6442                                         368